## Enthalpies of homolysis of C#CCNc1cccc(OC)c1 (calculated, isolated molecules, 298.15 K, machine-learned potential, ±0.5 kcal/mol)

| bond | radicals formed | enthalpy of homolysis (kcal/mol) |
| --- | --- | --- |
| C-H | [C]#CCNc1cccc(OC)c1 + [H] (hydrogen atom) | 132.6 |
| C-C | [C]#C + [CH2]Nc1cccc(OC)c1 | 114.0 |
| C-H | C#CCNc1[c]ccc(OC)c1 + [H] (hydrogen atom) | 113.9 |
| C-H | C#CCNc1cc[c]c(OC)c1 + [H] (hydrogen atom) | 113.6 |
| C-H | C#CCNc1[c]c(OC)ccc1 + [H] (hydrogen atom) | 112.6 |
| C-H | C#CCNc1c[c]cc(OC)c1 + [H] (hydrogen atom) | 112.3 |
| C-O | C#CCNc1c[c]ccc1 + C[O] (methoxy radical) | 101.8 |
| C-N | C#CC[NH] + COc1c[c]ccc1 | 100.8 |
| C-H | C#CCNc1cccc(O[CH2])c1 + [H] (hydrogen atom) | 97.5 |
| N-H | C#CC[N]c1cccc(OC)c1 + [H] (hydrogen atom) | 88.4 |
| C-H | C#C[CH]Nc1cccc(OC)c1 + [H] (hydrogen atom) | 79.8 |
| C-O | C#CCNc1cccc([O])c1 + [CH3] (methyl radical) | 64.0 |
| C-N | C#C[CH2] + COc1cccc([NH])c1 | 59.5 |